Conformers (calculated, gas phase, atoms numbered as in the SMILES, hydrogens last, ±0.1 kcal/mol):

NC(=O)[C@@]12CCCC[C@@H]1N2:

conformer	shape	energy above the lowest (kcal/mol)
1	H11-N1-C2-O3 5°; N1-C2-C4-C5 150°	0.00
2	H11-N1-C2-O3 172°; N1-C2-C4-C5 149°	0.38
3	H11-N1-C2-O3 168°; N1-C2-C4-C5 -28°; hydrogen bond N10-H···O3 2.17 Å	1.04
4	H11-N1-C2-O3 6°; N1-C2-C4-C5 157°	3.89
5	H11-N1-C2-O3 156°; N1-C2-C4-C5 126°	5.18

Cc1ccc(/C=C\c2cccc(P(C)C)c2)cc1:

conformer	shape	energy above the lowest (kcal/mol)
1	C4-C5-C6-C7 -49°; C6-C7-C8-C9 143°; C11-C12-P13-C14 -130°	0.00
2	C4-C5-C6-C7 46°; C6-C7-C8-C9 -146°; C11-C12-P13-C14 126°	0.12
3	C4-C5-C6-C7 47°; C6-C7-C8-C9 -139°; C11-C12-P13-C14 17°	0.37
4	C4-C5-C6-C7 -40°; C6-C7-C8-C9 140°; C11-C12-P13-C14 -9°	0.42
5	C4-C5-C6-C7 48°; C6-C7-C8-C9 -147°; C11-C12-P13-C14 163°	0.44

CCO[C@@H]1Cc2nnn(C(N)=O)c2C[C@@H]1C(F)(F)F:

conformer	shape	energy above the lowest (kcal/mol)
1	C1-C2-O3-C4 -179°; C2-O3-C4-C5 -83°; N8-N9-C10-N11 2°; N9-C10-N11-H28 -2°; C14-C15-C16-F17 -179°	0.00
2	C1-C2-O3-C4 -83°; C2-O3-C4-C5 -89°; N8-N9-C10-N11 1°; N9-C10-N11-H28 -179°; C14-C15-C16-F17 -179°	0.80
3	C1-C2-O3-C4 169°; C2-O3-C4-C5 -167°; N8-N9-C10-N11 -4°; N9-C10-N11-H28 178°; C14-C15-C16-F17 -62°	2.55
4	C1-C2-O3-C4 84°; C2-O3-C4-C5 -152°; N8-N9-C10-N11 -4°; N9-C10-N11-H28 2°; C14-C15-C16-F17 -61°	4.00

CCO[C@@H]1Cc2nnn(C(N)=O)c2C[C@H]1C(F)(F)F:

conformer	shape	energy above the lowest (kcal/mol)
1	C1-C2-O3-C4 -179°; C2-O3-C4-C5 -80°; N8-N9-C10-N11 3°; N9-C10-N11-H28 -179°; C14-C15-C16-F17 175°	0.00
2	C1-C2-O3-C4 173°; C2-O3-C4-C5 -160°; N8-N9-C10-N11 2°; N9-C10-N11-H28 -180°; C14-C15-C16-F17 -65°	0.52
3	C1-C2-O3-C4 -177°; C2-O3-C4-C5 -81°; N8-N9-C10-N11 -2°; N9-C10-N11-H28 2°; C14-C15-C16-F17 -160°	1.00
4	C1-C2-O3-C4 -83°; C2-O3-C4-C5 -85°; N8-N9-C10-N11 3°; N9-C10-N11-H28 -179°; C14-C15-C16-F17 55°	1.09
5	C1-C2-O3-C4 83°; C2-O3-C4-C5 -148°; N8-N9-C10-N11 2°; N9-C10-N11-H28 -1°; C14-C15-C16-F17 -65°	1.55